Proton affinities (computed, isolated molecules, 298.15 K, from a machine-learned potential, ±0.5 kcal/mol)

Oc1ccc(Cl)nn1:

ion formed,atom,proton affinity (kcal/mol)
Oc1ccc(Cl)[nH+]n1,N,213.2
Oc1ccc(Cl)n[nH+]1,N,210.7
[OH2+]c1ccc(Cl)nn1,O,163.4

Sc1ccc(Br)nn1:

ion formed,atom,proton affinity (kcal/mol)
Sc1ccc(Br)[nH+]n1,N,215.0
Sc1ccc(Br)n[nH+]1,N,213.7
[SH2+]c1ccc(Br)nn1,S,176.5

Sc1ccc(Cl)nn1:

ion formed,atom,proton affinity (kcal/mol)
Sc1ccc(Cl)[nH+]n1,N,213.9
Sc1ccc(Cl)n[nH+]1,N,213.1
[SH2+]c1ccc(Cl)nn1,S,176.2

Sc1ccc(S)nn1:

ion formed,atom,proton affinity (kcal/mol)
Sc1ccc(S)[nH+]n1,N,217.8
Sc1ccc([SH2+])nn1,S,180.9

Sc1cccnn1:

ion formed,atom,proton affinity (kcal/mol)
Sc1ccc[nH+]n1,N,218.7
Sc1cccn[nH+]1,N,217.5
[SH2+]c1cccnn1,S,179.1

Brc1cc(Br)on1:

ion formed,atom,proton affinity (kcal/mol)
Brc1cc(Br)o[nH+]1,N,198.0

C#Cc1cc(C#C)on1:

ion formed,atom,proton affinity (kcal/mol)
C#Cc1cc(C#C)o[nH+]1,N,203.9

C#Cc1cc(C#N)on1:

ion formed,atom,proton affinity (kcal/mol)
C#Cc1cc(C#N)o[nH+]1,N,190.9
C#Cc1cc(C#[NH+])on1,N,177.9